## Bond strengths of COCC#CCC(C)=O, calculated (isolated molecules, 298.15 K, ±0.02 eV)

{"bond": "C-O", "radicals_formed": "[CH3] + CC(=O)CC#CC[O]", "bond_dissociation_enthalpy_ev": 3.675}
{"bond": "C-O", "radicals_formed": "C[O] + [CH2]C#CCC(C)=O", "bond_dissociation_enthalpy_ev": 3.127}
{"bond": "C-C", "radicals_formed": "[CH2]OC + [C]#CCC(C)=O", "bond_dissociation_enthalpy_ev": 5.191}
{"bond": "C-C", "radicals_formed": "[C]#CCOC + [CH2]C(C)=O", "bond_dissociation_enthalpy_ev": 5.114}
{"bond": "C-C", "radicals_formed": "[CH2]C#CCOC + C[C]=O", "bond_dissociation_enthalpy_ev": 3.100}
{"bond": "C-C", "radicals_formed": "COCC#CC[C]=O + [CH3]", "bond_dissociation_enthalpy_ev": 3.706}
{"bond": "C-H", "radicals_formed": "[CH2]OCC#CCC(C)=O + [H]", "bond_dissociation_enthalpy_ev": 4.197}
{"bond": "C-H", "radicals_formed": "CO[CH]C#CCC(C)=O + [H]", "bond_dissociation_enthalpy_ev": 3.636}
{"bond": "C-H", "radicals_formed": "COCC#C[CH]C(C)=O + [H]", "bond_dissociation_enthalpy_ev": 3.675}
{"bond": "C-H", "radicals_formed": "[CH2]C(=O)CC#CCOC + [H]", "bond_dissociation_enthalpy_ev": 4.157}